**Conformers, calculated (gas phase, atoms numbered as in the SMILES, hydrogens last, machine-learned potential, ±0.4 kJ/mol)**

CC(C)(C)c1cc2cccc(C3CC3)c2[nH]1

{"conformer": "1", "shape": "C1-C2-C5-C6 0°; C10-C11-C12-C13 117°", "energy_above_the_lowest_kj_per_mol": 0.0}
{"conformer": "2", "shape": "C1-C2-C5-C6 -178°; C10-C11-C12-C13 116°", "energy_above_the_lowest_kj_per_mol": 4.8}
{"conformer": "3", "shape": "C1-C2-C5-C6 0°; C10-C11-C12-C13 144°", "energy_above_the_lowest_kj_per_mol": 6.8}
{"conformer": "4", "shape": "C1-C2-C5-C6 -180°; C10-C11-C12-C13 -145°", "energy_above_the_lowest_kj_per_mol": 11.7}

CN(C(=O)[C@@H]1CCNC1)[C@@H]1NC[C@@H](S)[C@H](C(N)=O)[C@H]1O

{"conformer": "1", "shape": "C1-N2-C3-O4 163°; N2-C3-C5-C6 -165°; C1-N2-C10-N11 -98°; C12-C13-S14-H37 -168°; C13-C15-C16-N17 166°; N2 on C10 equatorial; S14 on C13 equatorial; C16 on C15 equatorial; O20 on C19 equatorial; hydrogen bond N11-H···O4 2.22 Å; hydrogen bond N17-H···O20 2.12 Å", "energy_above_the_lowest_kj_per_mol": 0.0}
{"conformer": "2", "shape": "C1-N2-C3-O4 4°; N2-C3-C5-C6 -169°; C1-N2-C10-N11 54°; C12-C13-S14-H37 -65°; C13-C15-C16-N17 -179°; hydrogen bond N17-H···O20 2.09 Å", "energy_above_the_lowest_kj_per_mol": 12.3}
{"conformer": "3", "shape": "C1-N2-C3-O4 -2°; N2-C3-C5-C6 -171°; C1-N2-C10-N11 53°; C12-C13-S14-H37 -83°; C13-C15-C16-N17 59°; hydrogen bond O20-H···O18 1.99 Å", "energy_above_the_lowest_kj_per_mol": 17.0}
{"conformer": "4", "shape": "C1-N2-C3-O4 176°; N2-C3-C5-C6 72°; C1-N2-C10-N11 18°; C12-C13-S14-H37 72°; C13-C15-C16-N17 95°; hydrogen bond N11-H···O18 2.11 Å; hydrogen bond O20-H···O4 1.95 Å", "energy_above_the_lowest_kj_per_mol": 21.8}

CN(C(=O)[C@@H]1CCNC1)[C@H]1NC[C@@H](S)[C@@H](C(N)=O)[C@@H]1O

{"conformer": "1", "shape": "C1-N2-C3-O4 -173°; N2-C3-C5-C6 -178°; C1-N2-C10-N11 -37°; C12-C13-S14-H37 -172°; C13-C15-C16-N17 162°; N2 on C10 equatorial; S14 on C13 axial; C16 on C15 equatorial; O20 on C19 equatorial; hydrogen bond N17-H···O20 1.90 Å; hydrogen bond O20-H···O4 1.84 Å", "energy_above_the_lowest_kj_per_mol": 0.0}
{"conformer": "2", "shape": "C1-N2-C3-O4 -163°; N2-C3-C5-C6 -96°; C1-N2-C10-N11 -44°; C12-C13-S14-H37 32°; C13-C15-C16-N17 151°; N2 on C10 equatorial; S14 on C13 axial; C16 on C15 equatorial; O20 on C19 equatorial; hydrogen bond N17-H···O20 1.94 Å; hydrogen bond O20-H···O4 1.89 Å", "energy_above_the_lowest_kj_per_mol": 0.6}
{"conformer": "3", "shape": "C1-N2-C3-O4 177°; N2-C3-C5-C6 -65°; C1-N2-C10-N11 121°; C12-C13-S14-H37 67°; C13-C15-C16-N17 9°; N2 on C10 equatorial; S14 on C13 axial; C16 on C15 equatorial; O20 on C19 equatorial; hydrogen bond N11-H···O4 2.12 Å; hydrogen bond O20-H···O18 1.88 Å", "energy_above_the_lowest_kj_per_mol": 5.5}
{"conformer": "4", "shape": "C1-N2-C3-O4 167°; N2-C3-C5-C6 -60°; C1-N2-C10-N11 -88°; C12-C13-S14-H37 38°; C13-C15-C16-N17 -47°; N2 on C10 equatorial; S14 on C13 axial; C16 on C15 equatorial; O20 on C19 equatorial; hydrogen bond O20-H···O18 1.96 Å", "energy_above_the_lowest_kj_per_mol": 7.8}
{"conformer": "5", "shape": "C1-N2-C3-O4 176°; N2-C3-C5-C6 -172°; C1-N2-C10-N11 127°; C12-C13-S14-H37 -72°; C13-C15-C16-N17 -3°; N2 on C10 equatorial; S14 on C13 axial; C16 on C15 equatorial; O20 on C19 equatorial; hydrogen bond N11-H···O4 2.13 Å; hydrogen bond O20-H···O18 1.84 Å", "energy_above_the_lowest_kj_per_mol": 12.1}

CC#CCC(=O)NCS(C)(=O)=O

{"conformer": "1", "shape": "C3-C4-C5-O6 168°; C4-C5-N7-C8 179°; C5-N7-C8-S9 -99°; N7-C8-S9-C10 67°", "energy_above_the_lowest_kj_per_mol": 0.0}
{"conformer": "2", "shape": "C3-C4-C5-O6 -168°; C4-C5-N7-C8 -178°; C5-N7-C8-S9 99°; N7-C8-S9-C10 -68°", "energy_above_the_lowest_kj_per_mol": 0.0}
{"conformer": "3", "shape": "C3-C4-C5-O6 168°; C4-C5-N7-C8 178°; C5-N7-C8-S9 -99°; N7-C8-S9-C10 66°", "energy_above_the_lowest_kj_per_mol": 0.1}
{"conformer": "4", "shape": "C3-C4-C5-O6 -171°; C4-C5-N7-C8 -178°; C5-N7-C8-S9 99°; N7-C8-S9-C10 -67°", "energy_above_the_lowest_kj_per_mol": 0.2}
{"conformer": "5", "shape": "C3-C4-C5-O6 173°; C4-C5-N7-C8 179°; C5-N7-C8-S9 -99°; N7-C8-S9-C10 67°", "energy_above_the_lowest_kj_per_mol": 0.2}

COCCC[C@@H](Cl)Oc1ccccc1

{"conformer": "1", "shape": "C1-O2-C3-C4 -179°; O2-C3-C4-C5 63°; C3-C4-C5-C6 -177°; C4-C5-C6-Cl7 177°; C5-C6-O8-C9 162°", "energy_above_the_lowest_kj_per_mol": 0.0}
{"conformer": "2", "shape": "C1-O2-C3-C4 -179°; O2-C3-C4-C5 -62°; C3-C4-C5-C6 175°; C4-C5-C6-Cl7 63°; C5-C6-O8-C9 163°", "energy_above_the_lowest_kj_per_mol": 0.8}
{"conformer": "3", "shape": "C1-O2-C3-C4 180°; O2-C3-C4-C5 -61°; C3-C4-C5-C6 -176°; C4-C5-C6-Cl7 175°; C5-C6-O8-C9 162°", "energy_above_the_lowest_kj_per_mol": 1.9}
{"conformer": "4", "shape": "C1-O2-C3-C4 179°; O2-C3-C4-C5 -179°; C3-C4-C5-C6 -179°; C4-C5-C6-Cl7 175°; C5-C6-O8-C9 161°", "energy_above_the_lowest_kj_per_mol": 3.4}
{"conformer": "5", "shape": "C1-O2-C3-C4 -71°; O2-C3-C4-C5 -47°; C3-C4-C5-C6 -50°; C4-C5-C6-Cl7 -178°; C5-C6-O8-C9 160°", "energy_above_the_lowest_kj_per_mol": 3.5}

COCC[C@@H](F)[C@@H]1CO1

{"conformer": "1", "shape": "C1-O2-C3-C4 -177°; O2-C3-C4-C5 63°; C3-C4-C5-F6 63°; C4-C5-C7-C8 148°", "energy_above_the_lowest_kj_per_mol": 0.0}
{"conformer": "2", "shape": "C1-O2-C3-C4 174°; O2-C3-C4-C5 -63°; C3-C4-C5-F6 175°; C4-C5-C7-C8 152°", "energy_above_the_lowest_kj_per_mol": 1.8}
{"conformer": "3", "shape": "C1-O2-C3-C4 -176°; O2-C3-C4-C5 65°; C3-C4-C5-F6 64°; C4-C5-C7-C8 -100°", "energy_above_the_lowest_kj_per_mol": 2.7}
{"conformer": "4", "shape": "C1-O2-C3-C4 178°; O2-C3-C4-C5 -180°; C3-C4-C5-F6 64°; C4-C5-C7-C8 149°", "energy_above_the_lowest_kj_per_mol": 4.0}
{"conformer": "5", "shape": "C1-O2-C3-C4 -180°; O2-C3-C4-C5 -178°; C3-C4-C5-F6 177°; C4-C5-C7-C8 153°", "energy_above_the_lowest_kj_per_mol": 5.6}